Conformers (calculated, isolated molecules, atoms numbered as in the SMILES, hydrogens last, from a machine-learned potential, ±0.4 kJ/mol):

N#Cc1ccc([C@H]2C=C([C@@H]3CO3)C2)cc1

conformer: shape | relative energy (kJ/mol)
- 1: C5-C6-C7-C8 135°; C8-C9-C10-C11 -153° | 0.00
- 2: C5-C6-C7-C8 139°; C8-C9-C10-C11 65° | 4.67
- 3: C5-C6-C7-C8 -39°; C8-C9-C10-C11 -28° | 8.75

N#Cc1ccc([C@H]2C=C(CO)C2)cc1

- 1: C5-C6-C7-C8 145°; C8-C9-C10-O11 -3°; C9-C10-O11-H21 -59° | 0.00
- 2: C5-C6-C7-C8 -41°; C8-C9-C10-O11 3°; C9-C10-O11-H21 58° | 0.76
- 3: C5-C6-C7-C8 -40°; C8-C9-C10-O11 -121°; C9-C10-O11-H21 61° | 1.44
- 4: C5-C6-C7-C8 -44°; C8-C9-C10-O11 126°; C9-C10-O11-H21 172° | 2.69
- 5: C5-C6-C7-C8 -40°; C8-C9-C10-O11 -126°; C9-C10-O11-H21 -173° | 4.19